Geometry and vibrations, calculated (gas phase, Å, at the energy minimum)

C=CCC(=O)/C=C/CC, C8H12O

21
C=CCC(=O)/C=C/CC C8H12O
H -1.02 0.05 -2.37
O 2.00 0.68 -1.77
C -1.04 2.02 -1.55
H -0.65 -0.84 2.43
H -0.12 -2.30 3.26
H -2.75 2.80 -0.61
C -0.08 -1.76 2.31
C 0.87 0.44 -1.42
H 1.86 -0.90 2.71
C -2.29 1.96 -1.11
C 1.53 -0.73 0.64
C 0.56 -0.29 -0.16
H 0.04 1.20 -3.21
C 1.36 -1.47 1.92
H -0.58 -2.37 1.56
H 1.92 -2.41 1.85
H -0.49 -0.44 0.08
C -0.33 0.89 -2.24
H 2.55 -0.53 0.32
H -2.89 1.06 -1.23
H -0.46 2.93 -1.41

Vibrational wavenumbers, cm⁻¹: 35, 48, 71, 122, 145, 198, 234, 264, 290, 376, 411, 530, 576, 617, 709, 777, 858, 898, 906, 928, 940, 966, 1011, 1023, 1037, 1082, 1111, 1124, 1182, 1253, 1290, 1296, 1324, 1325, 1343, 1387, 1423, 1455, 1475, 1476, 1508, 1515, 1683, 1690, 1753, 3024, 3043, 3047, 3052, 3114, 3116, 3125, 3143, 3154, 3159, 3184, 3238
Zero-point energy: 4.901 eV
Entropy at 298.15 K (vibrations below 60 cm^-1 counted as 60): 425.7 J/(mol K)
Rotational constants (GHz): 2.261, 0.890, 0.674

C=CCC(=O)/C=C\CC, C8H12O

21
C=CCC(=O)/C=C\CC C8H12O
H -2.64 -1.40 -1.97
H 1.99 2.17 -0.50
H -0.99 -2.42 -0.59
H 0.99 -1.34 0.09
H -3.41 -1.14 0.43
O -0.41 1.54 -0.60
H -2.69 0.47 0.45
C -0.94 -1.34 -0.71
C 0.19 -0.74 -0.31
H -1.88 0.19 -1.86
H 1.68 1.64 1.96
H 2.57 0.50 -0.75
C 1.90 1.13 -0.17
H 3.75 -0.45 1.12
C 2.25 1.02 1.29
H 3.37 0.13 2.84
C -2.16 -0.69 -1.29
C -3.14 -0.29 -0.19
H -4.05 0.12 -0.62
C 3.17 0.19 1.78
C 0.46 0.71 -0.40

Vibrational wavenumbers, cm⁻¹: 30, 46, 73, 88, 199, 204, 226, 255, 369, 390, 415, 470, 598, 657, 747, 797, 820, 841, 914, 924, 940, 964, 1010, 1023, 1036, 1082, 1096, 1140, 1181, 1259, 1265, 1294, 1307, 1324, 1349, 1405, 1452, 1455, 1477, 1492, 1505, 1514, 1668, 1686, 1741, 3041, 3050, 3054, 3109, 3115, 3124, 3135, 3142, 3144, 3158, 3177, 3238
Zero-point energy: 4.911 eV
Entropy at 298.15 K (vibrations below 60 cm^-1 counted as 60): 422.6 J/(mol K)
Rotational constants (GHz): 3.480, 0.788, 0.732

C=CCC(=O)/C=C/CN, C7H11NO

20
C=CCC(=O)/C=C/CN C7H11NO
N 2.57 -1.28 0.60
H 1.45 -3.00 1.25
H 0.74 0.20 -0.25
H -0.76 3.53 1.46
C -0.70 3.00 0.52
C -1.58 1.29 -1.09
C -1.60 2.08 0.19
H -2.41 1.84 0.88
C 0.28 -1.85 -0.08
H -0.51 -2.59 -0.19
H -2.52 1.38 -1.62
C -1.37 -0.19 -0.78
H -0.76 1.64 -1.72
C 1.61 -2.36 0.37
H 0.11 3.25 -0.14
H 2.01 -3.01 -0.41
H 3.47 -1.66 0.83
C -0.01 -0.58 -0.34
O -2.29 -0.98 -0.88
H 2.28 -0.73 1.40

Vibrational wavenumbers, cm⁻¹: 37, 50, 72, 126, 147, 207, 234, 262, 288, 376, 412, 558, 589, 627, 728, 816, 860, 903, 921, 939, 940, 966, 1002, 1024, 1032, 1078, 1126, 1172, 1190, 1250, 1288, 1310, 1322, 1325, 1355, 1431, 1455, 1476, 1495, 1659, 1685, 1692, 1753, 2974, 3050, 3050, 3117, 3144, 3158, 3162, 3194, 3239, 3506, 3595
Zero-point energy: 4.610 eV
Entropy at 298.15 K (vibrations below 60 cm^-1 counted as 60): 424.0 J/(mol K)
Rotational constants (GHz): 2.291, 0.894, 0.675

C=CCC(=O)/C=C/P(C)C, C8H13OP

23
C=CCC(=O)/C=C/P(C)C C8H13OP
C 0.73 0.36 -3.10
H -3.29 -1.63 2.07
H -3.46 0.73 1.62
C -2.40 -1.01 2.06
H 1.18 0.02 -4.03
H -0.31 0.61 -3.30
C 0.11 -0.13 -0.45
P 0.79 -1.01 -1.87
C -1.33 1.26 1.79
C 0.03 0.61 1.94
C -2.48 0.29 1.81
C 0.67 -0.02 0.77
H 2.79 -1.73 -0.68
H 3.12 -1.33 -2.36
C 2.58 -1.01 -1.48
H -1.37 1.85 0.87
H -1.46 -1.50 2.27
H -0.89 0.25 -0.60
H 1.25 1.25 -2.75
H -1.44 1.96 2.62
H 1.66 -0.42 0.98
H 2.93 -0.03 -1.17
O 0.59 0.60 3.01

Vibrational wavenumbers, cm⁻¹: 33, 44, 89, 92, 128, 147, 177, 198, 219, 235, 253, 298, 354, 441, 487, 530, 564, 676, 689, 733, 785, 804, 831, 875, 897, 924, 940, 943, 967, 975, 1000, 1018, 1088, 1172, 1240, 1289, 1310, 1319, 1325, 1331, 1367, 1460, 1467, 1468, 1478, 1480, 1482, 1632, 1692, 1724, 3032, 3034, 3043, 3093, 3123, 3124, 3130, 3132, 3139, 3148, 3158, 3174, 3242
Zero-point energy: 5.160 eV
Entropy at 298.15 K (vibrations below 60 cm^-1 counted as 60): 468.4 J/(mol K)
Rotational constants (GHz): 1.881, 0.562, 0.503

C=CCC(=O)/C=C\P(C)C, C8H13OP

23
C=CCC(=O)/C=C\P(C)C C8H13OP
H 4.77 0.23 -0.10
H 1.04 0.38 -1.56
H 3.94 1.47 -1.19
C 3.95 0.91 -0.26
H 1.90 2.53 -0.45
H -3.66 -0.97 -1.92
C -3.37 -1.46 -0.99
H -4.28 -1.71 -0.45
H -1.18 -0.96 2.04
H -2.75 -1.77 1.89
H -2.83 -2.38 -1.22
C 0.26 0.38 -0.81
O -0.25 1.12 1.37
H -1.03 -0.70 -2.02
C 2.98 1.05 0.64
C -1.86 -1.47 1.35
C 1.80 1.96 0.47
P -2.37 -0.29 0.03
C 0.52 1.15 0.43
H -1.38 -2.35 0.93
H 3.01 0.48 1.56
H 1.71 2.65 1.32
C -0.91 -0.24 -1.04

Vibrational wavenumbers, cm⁻¹: 26, 35, 74, 103, 126, 173, 176, 210, 217, 229, 271, 320, 382, 392, 477, 598, 631, 651, 700, 724, 733, 810, 838, 875, 905, 920, 930, 941, 966, 972, 994, 1022, 1082, 1185, 1199, 1265, 1296, 1308, 1324, 1326, 1403, 1455, 1465, 1472, 1477, 1479, 1489, 1604, 1686, 1730, 3027, 3038, 3052, 3114, 3117, 3118, 3124, 3128, 3143, 3160, 3165, 3170, 3239
Zero-point energy: 5.161 eV
Entropy at 298.15 K (vibrations below 60 cm^-1 counted as 60): 465.4 J/(mol K)
Rotational constants (GHz): 2.727, 0.512, 0.485

C=CCC(=O)/C=C\c1ccc(C(F)(F)F)cc1, C13H11F3O

28
C=CCC(=O)/C=C\c1ccc(C(F)(F)F)cc1 C13H11F3O
C -0.03 0.07 -2.47
C -2.54 -0.21 -0.49
H 3.15 1.31 -1.82
C -0.26 -1.51 2.20
O -1.39 1.98 -2.95
H -3.49 -0.61 -0.15
H -0.14 -0.50 -3.41
C 1.84 -0.60 3.23
C -1.30 0.90 -2.39
H -0.62 1.66 0.01
H -0.16 -2.38 2.82
H -3.41 0.41 -2.29
F 2.20 0.59 3.73
F 2.91 -1.10 2.60
H 1.21 1.71 -3.25
H 2.28 -0.11 -1.01
H 0.01 -0.66 -1.67
C 0.67 -0.47 2.30
C 2.27 0.69 -1.74
C 1.21 0.90 -2.53
H 1.25 1.47 1.60
C -1.44 -0.28 0.48
C 0.54 0.66 1.51
C -1.31 -1.40 1.30
H -2.03 -2.20 1.23
C -2.50 0.33 -1.71
F 1.58 -1.41 4.26
C -0.51 0.76 0.61

Vibrational wavenumbers, cm⁻¹: 8, 26, 39, 59, 64, 107, 124, 146, 205, 220, 245, 270, 314, 380, 397, 408, 413, 447, 494, 518, 577, 586, 595, 605, 627, 644, 699, 745, 770, 777, 828, 857, 865, 878, 939, 950, 959, 980, 993, 996, 1026, 1036, 1089, 1107, 1132, 1155, 1178, 1203, 1208, 1209, 1232, 1250, 1316, 1331, 1344, 1350, 1359, 1420, 1443, 1451, 1469, 1555, 1617, 1662, 1672, 1693, 1741, 3011, 3115, 3141, 3154, 3181, 3183, 3186, 3191, 3212, 3214, 3236
Zero-point energy: 5.692 eV
Entropy at 298.15 K (vibrations below 60 cm^-1 counted as 60): 532.3 J/(mol K)
Rotational constants (GHz): 0.862, 0.263, 0.223